## Torsional profiles of C1=N[C@@H]1Cc1ccccc1, computed (isolated molecules, the rest relaxed at each angle, atoms numbered as in the SMILES, hydrogens last, machine-learned potential, ±0.4 kJ/mol)

C3-C4-C5-C6 angle (degrees): relative energy (kJ/mol)
0: 3.9
15: 3.4
30: 2.9
45: 2.3
60: 1.3
75: 0.7
90: 0.2
105: 0.8
120: 2.1
135: 3.6
150: 4.3
165: 4.2
180: 4.0
195: 3.4
210: 2.9
225: 2.2
240: 1.3
255: 0.4
270: 0.0
285: 0.4
300: 1.9
315: 3.7
330: 4.4
345: 4.2